A relaxed molecule, calculated positions (Å). Atoms in the order of the SMILES, hydrogens last

C1: at (-0.463, -1.690, 1.552)
S2: at (0.519, -1.449, 0.112)
O3: at (1.669, -0.655, 0.439)
O4: at (0.669, -2.694, -0.579)
C5: at (-0.587, -0.390, -0.926)
O6: at (-1.699, -0.764, -1.157)
C7: at (0.036, 0.899, -1.392)
C8: at (0.099, 1.844, -0.218)
O9: at (-0.466, 1.661, 0.828)
O10: at (0.841, 2.922, -0.489)
H11: at (0.128, -2.325, 2.209)
H12: at (-1.385, -2.184, 1.261)
H13: at (-0.646, -0.718, 2.002)
H14: at (1.042, 0.735, -1.772)
H15: at (-0.585, 1.333, -2.174)
H16: at (0.830, 3.476, 0.302)

Bonds of each atom but hydrogen, with their lengths:
C1: S2 1.760, H11 1.088, H12 1.086, H13 1.087
S2: C1 1.760, O3 1.435, O4 1.432, C5 1.850
O3: S2 1.435
O4: S2 1.432
C5: S2 1.850, O6 1.196, C7 1.506
O6: C5 1.196
C7: C5 1.506, C8 1.508, H14 1.088, H15 1.089
C8: C7 1.508, O9 1.203, O10 1.336
O9: C8 1.203
O10: C8 1.336, H16 0.966

Double bonds: S2=O3, S2=O4, C5=O6, C8=O9

SMILES: CS(=O)(=O)C(=O)CC(=O)O